# Reaction energies (calculated, gas phase, 298.15 K, from a machine-learned potential, ±0.6 kcal/mol)

reaction: type | reaction enthalpy (kcal/mol) | Gibbs energy of reaction (kcal/mol) | log10 K
- CCCOC(=O)CCC + methane, C → propane, CCC + CCCC(=O)OC: exchange of groups with methane | 5.5 | 3.8 | -2.8
- CCCOC(=O)CCC + water, O → CCCC(=O)O + 1-propanol, CCCO: hydrolysis of the C(=O)-O bond | 4.7 | 3.2 | -2.3
- CCCOC(=O)CCC + chlorine, ClCl → CCCC(=O)OCCCCl + hydrogen chloride, Cl: chlorination of a saturated carbon | -28.8 | -27.8 | 20.3
- CCCOC(=O)CCC + chlorine, ClCl → CCCOC(=O)CC(C)Cl + hydrogen chloride, Cl: chlorination of a saturated carbon | -31.1 | -30.4 | 22.3
- O=C(O)C1COC(F)C1 → FC1CCCO1 + carbon dioxide, O=C=O: loss of carbon dioxide | -6.9 | -17.2 | 12.6
- O=C(O)C1COC(F)C1 + methane, C → CC1COC(F)C1 + formic acid, O=CO: exchange of groups with methane | 7.9 | 6.4 | -4.7
- O=C(O)C1COC(F)C1 + chlorine, ClCl → O=C(O)C1COC(F)C1Cl + hydrogen chloride, Cl: chlorination of a saturated carbon | -27.5 | -26.5 | 19.5
- O=C(O)C1COC(F)C1 + chlorine, ClCl → O=C(O)C1COC(F)(Cl)C1 + hydrogen chloride, Cl: chlorination of a saturated carbon | -29.3 | -28.6 | 21.0
- O=C(O)C1COC(F)C1 + methylamine, CN → CNC(=O)C1COC(F)C1 + water, O: condensation of the acid with methylamine | -7.7 | -7.0 | 5.1
- O=C(O)C1COC(F)C1 + methanol, CO → COC(=O)C1COC(F)C1 + water, O: esterification with methanol | -5.1 | -3.8 | 2.8